Distorted molecules: calculated positions (Å) and forces (kcal/mol/Å, ±0.2); atoms in the order of the SMILES, hydrogens last

Nc1ccc(CC(=O)C[C@H](O)CC(=O)O)cc1

Energy above the relaxed shape: 10.7 kcal/mol

{"atoms": ["N", "C", "C", "C", "C", "C", "C", "O", "C", "C", "O", "C", "C", "O", "O", "C", "C", "H", "H", "H", "H", "H", "H", "H", "H", "H", "H", "H", "H", "H", "H", "H"],
 "positions": [[-0.855, 1.775, -2.99], [-1.318, 1.256, -1.766], [-1.291, 2.042, -0.618], [-1.503, 1.464, 0.625], [-1.752, 0.1, 0.752], [-1.671, -0.587, 2.09], [-0.363, -1.359, 2.148], [-0.34, -2.55, 2.394], [0.912, -0.627, 1.789], [1.57, -1.321, 0.588], [2.175, -2.535, 0.985], [2.661, -0.462, -0.046], [2.049, 0.684, -0.808], [1.912, 1.712, -0.412], [1.635, 0.305, -2.027], [-1.872, -0.66, -0.412], [-1.663, -0.091, -1.66], [-0.956, 2.775, -3.065], [-1.253, 1.322, -3.798], [-1.027, 3.089, -0.689], [-1.416, 2.076, 1.513], [-2.485, -1.289, 2.261], [-1.671, 0.156, 2.891], [0.722, 0.421, 1.569], [1.604, -0.694, 2.63], [0.807, -1.516, -0.173], [1.519, -3.007, 1.514], [3.324, -0.068, 0.72], [3.223, -1.096, -0.729], [1.113, 1.029, -2.417], [-2.079, -1.721, -0.34], [-1.7, -0.708, -2.549]],
 "forces": [[-0.8, -0.2, -0.2], [0.1, 0.2, -0.9], [0.4, 0.7, 0.5], [0.2, 0.0, 0.0], [-0.2, -0.3, 0.3], [0.0, 0.1, 0.4], [-0.2, 1.1, 0.0], [0.1, -0.6, 0.2], [-0.2, -0.8, 0.0], [2.0, 0.5, -1.0], [-0.7, -0.5, 0.9], [0.9, -9.5, -2.9], [30.6, -206.4, -70.9], [-29.3, 229.6, 90.3], [-4.3, -12.0, -18.8], [0.0, 0.0, -0.8], [-0.1, -0.6, 0.2], [-0.2, 0.2, 0.0], [0.3, 0.1, 0.3], [-0.3, -0.2, -0.1], [0.0, 0.0, 0.1], [-0.1, 0.0, -0.1], [0.1, -0.2, -0.2], [-0.3, 0.2, 0.1], [0.2, 0.0, 0.2], [-0.1, 0.0, -0.1], [0.2, -0.2, -0.1], [0.4, 0.5, 0.5], [0.2, -0.7, 1.2], [0.9, -1.6, 0.5], [0.1, 0.4, 0.0], [0.0, 0.1, 0.1]]}

Cl/C=C\C=C/c1cccs1

Energy above the relaxed shape: 3.6 kcal/mol

{"atoms": ["Cl", "C", "C", "C", "C", "C", "C", "C", "C", "S", "H", "H", "H", "H", "H", "H", "H"],
 "positions": [[-4.194, -0.726, -1.492], [-2.571, -1.307, -1.503], [-1.608, -0.836, -0.701], [-1.79, 0.17, 0.324], [-0.8, 0.763, 1.022], [0.631, 0.598, 0.809], [1.338, 0.393, -0.352], [2.74, 0.314, -0.143], [3.082, 0.467, 1.171], [1.706, 0.71, 2.154], [-2.404, -2.09, -2.224], [-0.629, -1.283, -0.814], [-2.809, 0.435, 0.566], [-1.087, 1.431, 1.824], [0.871, 0.349, -1.323], [3.403, 0.174, -0.868], [4.065, 0.448, 1.61]],
 "forces": [[0.0, 0.0, 0.0], [0.5, 0.5, 0.6], [-0.4, -0.2, 0.0], [0.4, -0.4, -0.5], [0.1, -0.4, -0.3], [-1.0, 0.3, 0.0], [0.5, 0.0, 1.0], [-58.9, 12.5, 64.3], [-0.9, 0.1, 0.9], [0.0, 0.0, 0.6], [0.2, -0.2, -0.2], [-0.2, 0.0, -0.1], [-0.3, 0.2, 0.1], [0.1, 0.2, 0.4], [-0.1, 0.0, 0.2], [60.8, -12.8, -66.6], [-0.5, 0.0, -0.4]]}